Enthalpies of homolysis of CC(=O)Nc1csc(C)n1 (computed, isolated molecules, 298.15 K, machine-learned potential, ±2 kJ/mol)

bond	radicals formed	enthalpy of homolysis (kJ/mol)
C-H	CC(=O)Nc1[c]sc(C)n1 + hydrogen atom, [H]	501
C-N	CC([NH])=O + Cc1n[c]cs1	482
C-C	CC(=O)Nc1cs[c]n1 + methyl radical, [CH3]	441
C-H	[CH2]C(=O)Nc1csc(C)n1 + hydrogen atom, [H]	409
N-H	CC(=O)[N]c1csc(C)n1 + hydrogen atom, [H]	408
C-C	methyl radical, [CH3] + Cc1nc(N[C]=O)cs1	373
C-H	[CH2]c1nc(NC(C)=O)cs1 + hydrogen atom, [H]	368
C-N	acetyl radical, C[C]=O + Cc1nc([NH])cs1	346